Enthalpies of isomers (computed, gas phase, 298.15 K):

C11H14Si (±0.01 eV):

| isomer | relative enthalpy (eV) |
| --- | --- |
| [SiH3]c1cccc(/C=C/C2CC2)c1 | 0.000 |
| [SiH3]c1cccc(/C=C\C2CC2)c1 | 0.018 |

C5H6Cl2S (±0.008 eV):

| isomer | relative enthalpy (eV) |
| --- | --- |
| C=C[C@H](Cl)S/C=C\Cl | 0.000 |
| C=C[C@H](Cl)S/C=C/Cl | 0.045 |

C12H18N2O3S2 (±0.013 eV):

| isomer | relative enthalpy (eV) |
| --- | --- |
| CSCO[C@H]1CCc2nccc(C)c2[C@@H]1S(N)(=O)=O | 0.000 |
| CSCO[C@H]1CCc2nccc(C)c2[C@H]1S(N)(=O)=O | 0.127 |

C13H19BN2O5S (±0.014 eV):

| isomer | relative enthalpy (eV) |
| --- | --- |
| C[C@](COc1cnccn1)(CB(O)O)[C@H]1CCS[C@H]1C(=O)O | 0.000 |
| C[C@](COc1cnccn1)(CB(O)O)[C@@H]1CCS[C@H]1C(=O)O | 0.070 |
| C[C@](COc1cnccn1)(CB(O)O)[C@H]1CCS[C@@H]1C(=O)O | 0.084 |
| C[C@](COc1cnccn1)(CB(O)O)[C@@H]1CCS[C@@H]1C(=O)O | 0.157 |

C13H10ClF (±0.03 eV):

| isomer | relative enthalpy (eV) |
| --- | --- |
| Fc1ccc(-c2cccc(CCl)c2)cc1 | 0.000 |
| Fc1ccc(-c2ccc(CCl)cc2)cc1 | 0.003 |
| Fc1ccc(Cc2ccccc2)c(Cl)c1 | 0.093 |

C11H19N5O (±0.012 eV):

| isomer | relative enthalpy (eV) |
| --- | --- |
| CCC1(/N=C/c2nnon2)CCCNCCC1 | 0.000 |
| CCC1(/N=C\c2nnon2)CCCNCCC1 | 0.402 |

C13H20N4O3S2 (±0.04 eV):

| isomer | relative enthalpy (eV) |
| --- | --- |
| Cc1nc(C(=O)O)c(S[C@H]2CNC[C@@H]2OC[C@H]2CCSN2)[nH]1 | 0.000 |
| CCOc1cnnc2c1[C@H](S)CCN2CO[C@@H]1SNC[C@H]1O | 1.913 |

C9H11NO (±0.009 eV):

| isomer | relative enthalpy (eV) |
| --- | --- |
| C=CC[C@H]1CC[C@H](C#N)C1=O | 0.000 |
| C=CC[C@H]1CC[C@@H](C#N)C1=O | 0.010 |